Proton affinities of C=CC=C(C(N)=O)C(=O)c1ccc([N+](=O)[O-])cc1, computed (gas phase, 298.15 K, from a machine-learned potential, ±0.03 eV)

{"ion_formed": "C=CC=C(C(=O)c1ccc([N+](=O)[O-])cc1)C(N)=[OH+]", "atom": "O", "proton_affinity_ev": 9.279}
{"ion_formed": "C=CC=C(C(N)=O)C(=[OH+])c1ccc([N+](=O)[O-])cc1", "atom": "O", "proton_affinity_ev": 8.614}